**Computed isomers (gas phase, 298.15 K)**

C10H10F3NO2 (±0.011 eV):

isomer                       ΔH relative to the lowest isomer listed (eV)
C/N=C(/COc1ccccc1)OC(F)(F)F  0.052
C/N=C(\COc1ccccc1)OC(F)(F)F  0.000

C6H13NO2Si (±0.009 eV):

isomer                   ΔH relative to the lowest isomer listed (eV)
C[Si](C)(C)CC(=O)/N=C/O  0.170
C[Si](C)(C)CC(=O)/N=C\O  0.000

C15H21N (±0.03 eV):

isomer                                       ΔH relative to the lowest isomer listed (eV)
C[C@@H](c1ccncc1)[C@@H]1CCCC[C@H]2C[C@H]21   1.415
c1ccc(C[C@@H]2CCC[C@H](C3CC3)N2)cc1          1.299
Nc1ccc([C@@H]2CC[C@H](C3CCC3)C2)cc1          1.212
c1cc([C@H]2CC[C@H](C3CCC3)CC2)ccn1           1.198
c1ccc(CN2CCC(C3CC3)CC2)cc1                   1.649
C=C(C)[C@H]1CC[C@H](c2ccc(N)cc2)CC1          0.683
C[C@@H](c1ccccn1)[C@@H]1CC[C@H]2CC[C@H]2C1   1.201
CC(C)(C)[C@@H]1CCC=C[C@H]1c1ccncc1           1.043
C[C@@H](c1ccccc1)[C@@H]1CCC[C@H]2NC[C@@H]12  1.366
CC(C)c1cccc2cc(C(C)(C)C)[nH]c12              0.000
c1ccc(C[C@@H]2CN[C@@H]3CCCC[C@@H]23)cc1      0.566
c1cc2c(c3c1CCCC3)CCCCCN2                     0.464

C14H11NO3 (±0.012 eV):

isomer                                     ΔH relative to the lowest isomer listed (eV)
C#CC/C(=C\C=C)C(=O)c1ccc([N+](=O)[O-])cc1  0.000
C#CC/C(=C/C=C)C(=O)c1ccc([N+](=O)[O-])cc1  0.042